Conformers of N#Cc1ccc(Oc2ccccc2)c(F)c1 (computed, isolated molecules, atoms numbered as in the SMILES, hydrogens last, ±0.4 kJ/mol):

| conformer | shape | ΔE (kJ/mol) |
| --- | --- | --- |
| 1 | C5-C6-O7-C8 -7°; C6-O7-C8-C9 -80° | 0.00 |
| 2 | C5-C6-O7-C8 84°; C6-O7-C8-C9 -175° | 3.97 |